Enthalpies of isomers, computed (isolated molecules, 298.15 K):

C11H21N3O6S (±0.013 eV)

isomer,relative enthalpy (eV)
COC(=O)[C@]1(N[C@H]2CCCO2)C[C@H](S(N)(=O)=O)NC[C@H]1O,0.113
COC(=O)[C@]1(N[C@H]2CCCO2)C[C@@H](S(N)(=O)=O)NC[C@@H]1O,0.151
COC(=O)[C@]1(N[C@@H]2CCCO2)C[C@H](S(N)(=O)=O)NC[C@H]1O,0.000

C12H16N4O2S (±0.04 eV)

isomer,relative enthalpy (eV)
C#CNC1(S(=O)(=O)Nc2ncccn2)CCCCC1,1.098
O[C@H](N1CSc2nncnc21)[C@@]12CCC[C@@H]1OCC2,0.579
N#C[C@H]1CC[C@H]2CCC[C@@]2(S(=O)(=O)c2nc[nH]n2)C1,0.000
CC(C)(C)n1cc(S(=O)(=O)Nc2ccccc2)nn1,0.311
CC(C)O[C@H](c1cccc(S)c1)N(O)c1ncn[nH]1,1.214
C#CN1CC[C@H](Oc2ccccn2)S[C@H]1NCNO,3.451

C6H13NO (±0.008 eV)

isomer,relative enthalpy (eV)
CN(C)/C=C\CCO,0.173
CN(C)/C=C/CCO,0.000

C11H14F3N3O5S (±0.014 eV)

isomer,relative enthalpy (eV)
N#C[C@H]1C[C@]2(SCNO)C[C@@H](C(F)(F)F)O[C@H](O)[C@]2([N+](=O)[O-])C1,0.000
N#C[C@H]1C[C@]2(SCNO)C[C@H](C(F)(F)F)O[C@H](O)[C@@]2([N+](=O)[O-])C1,0.140
N#C[C@H]1C[C@]2(SCNO)C[C@H](C(F)(F)F)O[C@H](O)[C@]2([N+](=O)[O-])C1,0.026
N#C[C@H]1C[C@]2(SCNO)C[C@H](C(F)(F)F)O[C@@H](O)[C@]2([N+](=O)[O-])C1,0.151